# Reaction enthalpies from bond strengths (computed, gas phase, 298.15 K, bond dissociation enthalpies in kJ/mol, ±2 kJ/mol)

C[N+]([O-])=C[N+](=O)[O-] + methane, C -> CC=[N+](C)[O-] + O=[NH+][O-]; broken C-N in C[N+]([O-])=C[N+](=O)[O-] 284.2, C-H in methane, C 438.0; formed C-C in CC=[N+](C)[O-] 452.9, N-H in O=[NH+][O-] 294.5; ΔH 722.2 - 747.4 = -25.2 kJ/mol

C[N+]([O-])=Cc1ccc(C#N)cc1 + bromine, BrBr -> N#Cc1ccc(Br)cc1 + C[N+]([O-])=CBr; broken C-C in C[N+]([O-])=Cc1ccc(C#N)cc1 517.5, Br-Br in bromine, BrBr 192.5; formed C-Br in N#Cc1ccc(Br)cc1 341.7, C-Br in C[N+]([O-])=CBr 341.0; ΔH 710.0 - 682.7 = 27.3 kJ/mol

C[N+]([O-])=Cc1ccccc1 + hydrogen, [H][H] -> C=[N+](C)[O-] + benzene, c1ccccc1; broken C-C in C[N+]([O-])=Cc1ccccc1 514.9, H-H in hydrogen, [H][H] 435.4; formed C-H in C=[N+](C)[O-] 478.7, C-H in benzene, c1ccccc1 471.0; ΔH 950.3 - 949.7 = 0.6 kJ/mol

CC(C)(C)C=[N+]=[N-] + hydrogen chloride, Cl -> CC(C)(C)Cl + diazomethane, C=[N+]=[N-]; broken C-C in CC(C)(C)C=[N+]=[N-] 348.9, Cl-H in hydrogen chloride, Cl 431.1; formed C-Cl in CC(C)(C)Cl 357.3, C-H in diazomethane, C=[N+]=[N-] 411.5; ΔH 780.0 - 768.8 = 11.2 kJ/mol